Computed conformers (isolated molecules, atoms numbered as in the SMILES, hydrogens last, ±0.4 kJ/mol):

O=C(CO)OC[C@H]1CO1:

conformer: shape | ΔE (kJ/mol)
1: O1-C2-C3-O4 0°; C2-C3-O4-H12 0°; O1-C2-O5-C6 0°; C2-O5-C6-C7 -79°; O5-C6-C7-C8 -146°; hydrogen bond O4-H···O1 2.08 Å | 0.0
2: O1-C2-C3-O4 -1°; C2-C3-O4-H12 0°; O1-C2-O5-C6 -2°; C2-O5-C6-C7 -87°; O5-C6-C7-C8 100°; hydrogen bond O4-H···O1 2.09 Å | 0.4
3: O1-C2-C3-O4 0°; C2-C3-O4-H12 -1°; O1-C2-O5-C6 1°; C2-O5-C6-C7 177°; O5-C6-C7-C8 -150°; hydrogen bond O4-H···O1 2.09 Å | 0.6
4: O1-C2-C3-O4 0°; C2-C3-O4-H12 1°; O1-C2-O5-C6 0°; C2-O5-C6-C7 -179°; O5-C6-C7-C8 94°; hydrogen bond O4-H···O1 2.09 Å | 2.8
5: O1-C2-C3-O4 -2°; C2-C3-O4-H12 3°; O1-C2-O5-C6 -2°; C2-O5-C6-C7 -174°; O5-C6-C7-C8 -17°; hydrogen bond O4-H···O1 2.09 Å | 3.3

O=C(CO)OCCO:

1: O1-C2-C3-O4 -2°; C2-C3-O4-H11 3°; O1-C2-O5-C6 -1°; C2-O5-C6-C7 178°; O5-C6-C7-O8 63°; hydrogen bond O4-H···O1 2.09 Å | 0.0
2: O1-C2-C3-O4 5°; C2-C3-O4-H11 -7°; O1-C2-O5-C6 6°; C2-O5-C6-C7 -72°; O5-C6-C7-O8 94°; hydrogen bond O4-H···O1 2.09 Å; hydrogen bond O8-H···O1 1.94 Å | 0.3
3: O1-C2-C3-O4 -2°; C2-C3-O4-H11 2°; O1-C2-O5-C6 -1°; C2-O5-C6-C7 87°; O5-C6-C7-O8 64°; hydrogen bond O4-H···O1 2.08 Å | 1.8
4: O1-C2-C3-O4 3°; C2-C3-O4-H11 -4°; O1-C2-O5-C6 2°; C2-O5-C6-C7 178°; O5-C6-C7-O8 -70°; hydrogen bond O4-H···O1 2.08 Å | 6.0

O=C(CO)OCCl:

1: O1-C2-C3-O4 -6°; C2-C3-O4-H10 9°; O1-C2-O5-C6 -4°; C2-O5-C6-Cl7 -83°; hydrogen bond O4-H···O1 2.12 Å | 0.0
2: O1-C2-C3-O4 -2°; C2-C3-O4-H10 2°; O1-C2-O5-C6 0°; C2-O5-C6-Cl7 178°; hydrogen bond O4-H···O1 2.10 Å | 7.0
3: O1-C2-C3-O4 -155°; C2-C3-O4-H10 -46°; O1-C2-O5-C6 1°; C2-O5-C6-Cl7 -178° | 16.4
4: O1-C2-C3-O4 -3°; C2-C3-O4-H10 3°; O1-C2-O5-C6 175°; C2-O5-C6-Cl7 -81°; hydrogen bond O4-H···O1 2.04 Å | 26.1